Geometry of CO[C@H]1Oc2nc[nH]c2[C@@H]2CCCC[C@H]12, C11H16N2O2 (calculated, isolated molecules, Å, at the energy minimum):

31
CO[C@H]1Oc2nc[nH]c2[C@@H]2CCCC[C@H]12 C11H16N2O2
C 3.5314 1.3404 -0.3649
O 2.4835 0.6226 0.2667
H -2.6445 -0.8161 -0.0073
H -0.9638 2.1379 1.5823
H 4.4480 0.7967 -0.1596
C -2.3275 -0.9905 1.0248
H -0.5702 -1.3303 -4.1781
C 0.2524 0.4614 1.0127
H -3.1152 0.8922 1.7385
H -3.1040 -1.5885 1.5037
C 0.1404 -0.9556 0.4115
H -1.1088 -2.7119 0.5259
N -0.4113 -1.5812 -2.0608
H 1.3605 2.2962 0.6391
C -0.2949 -0.8998 -3.2318
C 0.3702 0.4019 -1.7128
H -1.4082 1.4270 0.0424
C -2.1698 0.3486 1.7343
H -1.8989 0.1709 2.7799
H 0.6478 0.3730 2.0276
N 0.1812 0.3157 -3.0566
H 3.3708 1.4044 -1.4400
O 0.8515 1.5277 -1.1236
C 0.0149 -0.7373 -1.0542
C 1.2627 1.2894 0.2216
H -0.7458 -2.5202 -1.9529
H 1.0777 -1.4802 0.6171
C -1.0920 1.1875 1.0598
H -0.7383 -1.9818 2.0714
H 3.6077 2.3508 0.0461
C -1.0074 -1.7505 1.0370

Rotational constants (GHz): 0.815, 0.634, 0.447